**Electron affinities of radicals, computed (gas phase, 298.15 K, from a machine-learned potential, ±0.5 kcal/mol)**

radical	anion	electron affinity (kcal/mol)
NC(=O)C1CCCC(O)[N]1	NC(=O)C1CCCC(O)[N-]1	41.3
COCC(C[O])c1ccco1	COCC(C[O-])c1ccco1	49.7
CC(=O)[CH]OC(=O)c1cccc(Cl)c1	CC(=O)[CH-]OC(=O)c1cccc(Cl)c1	50.7
O=C1OC[C]1Br	O=C1OC[C-]1Br	51.9
[CH2]C(=O)COC(=O)c1cccc(Cl)c1	[CH2-]C(=O)COC(=O)c1cccc(Cl)c1	53.0
O=C([CH]C1CO1)Oc1ccccc1	O=C([CH-]C1CO1)Oc1ccccc1	54.6
C=COC(C=CC[O])c1ccc(C)cc1	C=COC(C=CC[O-])c1ccc(C)cc1	58.0
NC(=O)C1CCCC([O])N1	NC(=O)C1CCCC([O-])N1	58.0
[NH]C(=O)C1CCCC(O)N1	[NH-]C(=O)C1CCCC(O)N1	72.4